Isomers, calculated (isolated molecules, 298.15 K, ±0.9 kJ/mol):

C8H13ClO2:

isomer,ΔH relative to the lowest isomer listed (kJ/mol)
COC(=O)[C@H]1CC[C@H](Cl)CC1,0
COC(=O)[C@H]1CC[C@@H](Cl)CC1,2

C5H11ClN2O2S:

isomer,ΔH relative to the lowest isomer listed (kJ/mol)
NC[C@@]1(Cl)CC[C@H]1S(N)(=O)=O,0
NC[C@@]1(Cl)CC[C@@H]1S(N)(=O)=O,6